# Reaction energies (calculated, isolated molecules, 298.15 K, ±0.6 kcal/mol)

reaction	type	reaction enthalpy (kcal/mol)
C#CN1CC(CC)C1 + ClCl (chlorine) -> C#CN1CC(C(C)Cl)C1 + Cl (hydrogen chloride)	chlorination of a saturated carbon	-31.7
C#CN1CC(CC)C1 + [H][H] (hydrogen) -> C=CN1CC(CC)C1	hydrogenation of the C#C bond to C=C	-47.0